**Vibrations of N#C[C@](O)(Cc1ccc(Cl)cc1)C(N)=O, C10H9ClN2O2 (calculated, gas phase, harmonic)**

Vibrational wavenumbers, cm⁻¹: 26, 37, 50, 85, 126, 146, 154, 225, 269, 290, 321, 326, 353, 378, 418, 422, 447, 490, 508, 518, 544, 596, 624, 643, 676, 719, 732, 788, 834, 847, 864, 880, 968, 987, 1029, 1037, 1094, 1114, 1121, 1128, 1160, 1201, 1222, 1236, 1312, 1332, 1341, 1390, 1438, 1452, 1486, 1533, 1620, 1638, 1648, 1770, 2288, 3063, 3120, 3176, 3189, 3212, 3214, 3592, 3676, 3726
Zero-point energy: 111.3 kcal/mol
Entropy at 298.15 K (vibrations below 60 cm^-1 counted as 60): 497.9 J/(mol K)
Rotational constants (GHz): 1.131, 0.294, 0.273